# Heats of reaction (calculated, gas phase, 298.15 K, ±0.04 eV)

reaction: heat of reaction (eV), Gibbs energy of reaction (eV)
C(=NOCSC12CCCCNC1CCOCC2)c1cnn[nH]1 + [H][H] (hydrogen) = c1nn[nH]c1CNOCSC12CCCCNC1CCOCC2: -0.415, -0.041
C(=Nc1cc2c(c3c[nH]nc13)CCC2)C1CC1 + C (methane) = C=Nc1cc2c(c3c[nH]nc13)CCC2 + CC1CC1 (methylcyclopropane): 0.459, 0.364
C(=Nc1ccc2ccccc2n1)C1NCCS1 + OO (hydrogen peroxide) = O=S1CCNC1C=Nc1ccc2ccccc2n1 + O (water): -2.238, -2.175
C(=Nc1ccccc1)N1CCCCC1 + O[N+](=O)[O-] (nitric acid) = O=[N+]([O-])c1ccc(N=CN2CCCCC2)cc1 + O (water): -1.414, -1.345
C(=Nc1ccno1)C1CCCCN1 + O[N+](=O)[O-] (nitric acid) = O=[N+]([O-])c1cnoc1N=CC1CCCCN1 + O (water): -0.957, -0.877
C(=Nc1ncno1)c1ccncc1 + ClCl (chlorine) = Clc1cc(C=Nc2ncno2)ccn1 + Cl (hydrogen chloride): -1.305, -1.280